Isomers, computed (gas phase, 298.15 K)

C13H15N (±0.2 kcal/mol):

isomer: ΔH relative to the lowest isomer listed (kcal/mol)
C=C[C@@H]1C=CCC[C@H]1c1ccncc1: 0.0
C=C[C@@H]1C=CCC[C@@H]1c1ccncc1: 0.7

C14H19NO2S2 (±0.8 kcal/mol):

O=S(=O)(Nc1ccccc1)[C@@]12CCCC[C@@H]1CSC2: 0.0
O=S(=O)(Nc1ccc2c(c1)CSCC2)C1CCCC1: 0.7
O=S(=O)(Nc1ccccc1)[C@@]12CCCC[C@@H]1C[C@@H]2S: 13.9
C[C@@H]1OC[C@H]2OCS[C@@H](NCc3ccccc3)[C@@H]2S1: 21.7

C4H6N4OS (±0.5 kcal/mol):

CC(=O)Nc1snnc1N: 0.0
NCO/N=C\c1nncs1: 49.4
N[C@@H]1c2nsnc2[C@@H]1NO: 69.9

C6H12O3S (±0.5 kcal/mol):

C[C@@H](CS)OC(=O)CCO: 0.0
CC(C)OC(=O)C[S@@](C)=O: 14.2